**Bond dissociation enthalpies, calculated (gas phase, 298.15 K, ±0.02 eV)**

c1cc(C2CC2)cc(C2CC2)c1

bond  radicals formed                                bond dissociation enthalpy (eV)
C-C   [c]1cccc(C2CC2)c1 + [CH]1CC1                   4.872
C-H   [c]1cc(C2CC2)cc(C2CC2)c1 + hydrogen atom, [H]  4.870
C-H   [c]1ccc(C2CC2)cc1C1CC1 + hydrogen atom, [H]    4.878
C-H   c1cc([C]2CC2)cc(C2CC2)c1 + hydrogen atom, [H]  4.275
C-H   [CH]1CC1c1cccc(C2CC2)c1 + hydrogen atom, [H]   4.688
C-H   [c]1c(C2CC2)cccc1C1CC1 + hydrogen atom, [H]    4.833

CC(=O)CC=CCC1CC1

bond  radicals formed                            bond dissociation enthalpy (eV)
C-C   methyl radical, [CH3] + O=[C]CC=CCC1CC1    3.650
C-C   acetyl radical, C[C]=O + [CH2]C=CCC1CC1    2.974
C-C   [CH2]C(C)=O + [CH]=CCC1CC1                 4.123
C-C   [CH]=CCC(C)=O + [CH2]C1CC1                 4.258
C-C   [CH2]C=CCC(C)=O + [CH]1CC1                 3.644
C-H   [CH2]C(=O)CC=CCC1CC1 + hydrogen atom, [H]  4.168
C-H   CC(=O)[CH]C=CCC1CC1 + hydrogen atom, [H]   3.504
C-H   CC(=O)C[C]=CCC1CC1 + hydrogen atom, [H]    4.716
C-H   CC(=O)CC=[C]CC1CC1 + hydrogen atom, [H]    4.700
C-H   CC(=O)CC=C[CH]C1CC1 + hydrogen atom, [H]   3.614
C-H   CC(=O)CC=CC[C]1CC1 + hydrogen atom, [H]    4.620
C-H   CC(=O)CC=CCC1[CH]C1 + hydrogen atom, [H]   4.718

Oc1cocc1-c1ccccc1

bond  radicals formed                              bond dissociation enthalpy (eV)
C-O   hydroxyl radical, [OH] + [c]1cocc1-c1ccccc1  4.913
C-C   Oc1[c]coc1 + phenyl radical, [c]1ccccc1      5.462
O-H   [O]c1cocc1-c1ccccc1 + hydrogen atom, [H]     3.495
C-H   Oc1[c]occ1-c1ccccc1 + hydrogen atom, [H]     5.265
C-H   Oc1co[c]c1-c1ccccc1 + hydrogen atom, [H]     5.180
C-H   Oc1cocc1-c1[c]cccc1 + hydrogen atom, [H]     4.818
C-H   Oc1cocc1-c1c[c]ccc1 + hydrogen atom, [H]     4.889
C-H   Oc1cocc1-c1cc[c]cc1 + hydrogen atom, [H]     4.902

C[N+]([O-])=CCl

bond  radicals formed                           bond dissociation enthalpy (eV)
C-Cl  [CH]=[N+](C)[O-] + chlorine atom, [Cl]    4.172
C-H   [CH2][N+]([O-])=CCl + hydrogen atom, [H]  4.134
C-H   C[N+]([O-])=[C]Cl + hydrogen atom, [H]    4.853